Calculated addition of methanol to the carbonyl group with CO by substituent (isolated molecules, 298.15 K, machine-learned potential, ±0.02 eV)

substituent: molecule, product, reaction enthalpy (eV)
H: O=CCB(O)O, COC(O)CB(O)O, -0.456
cyanomethyl: N#CCC(=O)CB(O)O, COC(O)(CC#N)CB(O)O, -0.450
chloromethyl: O=C(CCl)CB(O)O, COC(O)(CCl)CB(O)O, -0.354
methyl: CC(=O)CB(O)O, COC(C)(O)CB(O)O, -0.310
carboxymethyl: O=C(O)CC(=O)CB(O)O, COC(O)(CB(O)O)CC(=O)O, -0.310
4-nitrophenyl: O=C(CB(O)O)c1ccc([N+](=O)[O-])cc1, COC(O)(CB(O)O)c1ccc([N+](=O)[O-])cc1, -0.300
2-hydroxyethyl: O=C(CCO)CB(O)O, COC(O)(CCO)CB(O)O, -0.289
vinyl: C=CC(=O)CB(O)O, C=CC(O)(CB(O)O)OC, -0.203